## Conformers (calculated, gas phase, atoms numbered as in the SMILES, hydrogens last, from a machine-learned potential, ±0.1 kcal/mol)

### C[C@@H](CC1CC1)OC(=O)C[N+](=O)[O-]

conformer: shape, energy above the lowest (kcal/mol)
1: C1-C2-C3-C4 179°; C2-C3-C4-C5 79°; C1-C2-O7-C8 86°; C2-O7-C8-O9 -4°; O7-C8-C10-N11 -17°, 0.00
2: C1-C2-C3-C4 177°; C2-C3-C4-C5 -159°; C1-C2-O7-C8 142°; C2-O7-C8-O9 -7°; O7-C8-C10-N11 -177°, 0.23
3: C1-C2-C3-C4 -175°; C2-C3-C4-C5 -86°; C1-C2-O7-C8 103°; C2-O7-C8-O9 -1°; O7-C8-C10-N11 7°, 0.39
4: C1-C2-C3-C4 -70°; C2-C3-C4-C5 -148°; C1-C2-O7-C8 156°; C2-O7-C8-O9 -1°; O7-C8-C10-N11 -180°, 0.81
5: C1-C2-C3-C4 -65°; C2-C3-C4-C5 -79°; C1-C2-O7-C8 81°; C2-O7-C8-O9 0°; O7-C8-C10-N11 176°, 1.20

### C[C@@H](CC1CC1)OC(=O)Cc1ccc(Cl)cc1

1: C1-C2-C3-C4 -176°; C2-C3-C4-C5 -89°; C1-C2-O7-C8 92°; C2-O7-C8-O9 -3°; O7-C8-C10-C11 -75°, 0.00
2: C1-C2-C3-C4 -177°; C2-C3-C4-C5 82°; C1-C2-O7-C8 82°; C2-O7-C8-O9 5°; O7-C8-C10-C11 85°, 0.64
3: C1-C2-C3-C4 -69°; C2-C3-C4-C5 -79°; C1-C2-O7-C8 153°; C2-O7-C8-O9 4°; O7-C8-C10-C11 77°, 0.93
4: C1-C2-C3-C4 -64°; C2-C3-C4-C5 -79°; C1-C2-O7-C8 80°; C2-O7-C8-O9 5°; O7-C8-C10-C11 86°, 1.09
5: C1-C2-C3-C4 -178°; C2-C3-C4-C5 81°; C1-C2-O7-C8 81°; C2-O7-C8-O9 0°; O7-C8-C10-C11 -161°, 1.38

### C[C@@H](CC1CC1)OC(=O)Cc1ccccc1

1: C1-C2-C3-C4 -178°; C2-C3-C4-C5 153°; C1-C2-O7-C8 79°; C2-O7-C8-O9 4°; O7-C8-C10-C11 71°, 0.00
2: C1-C2-C3-C4 -69°; C2-C3-C4-C5 -79°; C1-C2-O7-C8 155°; C2-O7-C8-O9 1°; O7-C8-C10-C11 85°, 0.16
3: C1-C2-C3-C4 -66°; C2-C3-C4-C5 -149°; C1-C2-O7-C8 80°; C2-O7-C8-O9 4°; O7-C8-C10-C11 83°, 0.32
4: C1-C2-C3-C4 -175°; C2-C3-C4-C5 -156°; C1-C2-O7-C8 110°; C2-O7-C8-O9 2°; O7-C8-C10-C11 78°, 0.60
5: C1-C2-C3-C4 -67°; C2-C3-C4-C5 161°; C1-C2-O7-C8 153°; C2-O7-C8-O9 1°; O7-C8-C10-C11 89°, 0.61

### C[C@@H](CC1CCC1)OC(=O)CCO

1: C1-C2-C3-C4 -178°; C2-C3-C4-C5 171°; C1-C2-O8-C9 122°; C2-O8-C9-O10 -3°; O8-C9-C11-C12 168°; hydrogen bond O13-H···O10 2.12 Å, 0.00
2: C1-C2-C3-C4 -72°; C2-C3-C4-C5 -169°; C1-C2-O8-C9 155°; C2-O8-C9-O10 -3°; O8-C9-C11-C12 167°; hydrogen bond O13-H···O10 2.10 Å, 0.19
3: C1-C2-C3-C4 -72°; C2-C3-C4-C5 -179°; C1-C2-O8-C9 155°; C2-O8-C9-O10 -3°; O8-C9-C11-C12 168°; hydrogen bond O13-H···O10 2.11 Å, 0.70
4: C1-C2-C3-C4 -67°; C2-C3-C4-C5 -176°; C1-C2-O8-C9 82°; C2-O8-C9-O10 2°; O8-C9-C11-C12 -170°; hydrogen bond O13-H···O10 2.12 Å, 0.81
5: C1-C2-C3-C4 58°; C2-C3-C4-C5 -80°; C1-C2-O8-C9 81°; C2-O8-C9-O10 0°; O8-C9-C11-C12 169°; hydrogen bond O13-H···O10 2.12 Å, 1.07

### C[C@@H](CC1CCC1)OC(=O)CS

1: C1-C2-C3-C4 -177°; C2-C3-C4-C5 173°; C1-C2-O8-C9 134°; C2-O8-C9-O10 -4°; O8-C9-C11-S12 -72°, 0.00
2: C1-C2-C3-C4 -178°; C2-C3-C4-C5 169°; C1-C2-O8-C9 83°; C2-O8-C9-O10 1°; O8-C9-C11-S12 -147°, 0.31
3: C1-C2-C3-C4 -175°; C2-C3-C4-C5 68°; C1-C2-O8-C9 135°; C2-O8-C9-O10 -2°; O8-C9-C11-S12 152°, 0.56
4: C1-C2-C3-C4 -71°; C2-C3-C4-C5 -64°; C1-C2-O8-C9 154°; C2-O8-C9-O10 0°; O8-C9-C11-S12 -153°, 0.75
5: C1-C2-C3-C4 -66°; C2-C3-C4-C5 -64°; C1-C2-O8-C9 81°; C2-O8-C9-O10 2°; O8-C9-C11-S12 -150°, 0.95

### C[C@@H](CC1CCC1)OC(=O)C[N+](=O)[O-]

1: C1-C2-C3-C4 179°; C2-C3-C4-C5 62°; C1-C2-O8-C9 86°; C2-O8-C9-O10 -4°; O8-C9-C11-N12 -21°, 0.00
2: C1-C2-C3-C4 -177°; C2-C3-C4-C5 169°; C1-C2-O8-C9 85°; C2-O8-C9-O10 1°; O8-C9-C11-N12 -176°, 0.80
3: C1-C2-C3-C4 -179°; C2-C3-C4-C5 72°; C1-C2-O8-C9 84°; C2-O8-C9-O10 -3°; O8-C9-C11-N12 -23°, 1.01
4: C1-C2-C3-C4 -72°; C2-C3-C4-C5 -168°; C1-C2-O8-C9 155°; C2-O8-C9-O10 -2°; O8-C9-C11-N12 176°, 1.13
5: C1-C2-C3-C4 -67°; C2-C3-C4-C5 -63°; C1-C2-O8-C9 82°; C2-O8-C9-O10 0°; O8-C9-C11-N12 -180°, 1.35